**Calculated heats of reaction (isolated molecules, 298.15 K, from a machine-learned potential, ±0.03 eV)**

reaction	type	heat of reaction (eV)	ΔG (eV)	log10 K
O=C(C=CO)C[N+](=O)[O-] + CO = COC(O)(C=CO)C[N+](=O)[O-]	addition of methanol to the carbonyl group	-0.086	0.458	-7.7
O=C(C=CO)C[N+](=O)[O-] + O = O=C(C[N+](=O)[O-])C(O)CO	addition of water to the C=C bond	0.137	0.616	-10.4
O=C(C=CO)C[N+](=O)[O-] + C=CC=C = O=C(C[N+](=O)[O-])C1CC=CCC1O	Diels-Alder reaction with 1,3-butadiene	-1.241	-0.628	10.6
O=C(C=CO)C[N+](=O)[O-] + Br = O=C(C[N+](=O)[O-])C(Br)CO	addition of hydrogen bromide to the C=C bond	-0.007	0.445	-7.5
N#COc1nnno1 + O = NC(=O)Oc1nnno1	addition of water to the C≡N bond	-2.066	-1.565	26.5
Fc1ccc(F)cc1 + O[N+](=O)[O-] = O=[N+]([O-])c1cc(F)ccc1F + O	nitration of the aromatic ring with nitric acid	-0.947	-0.927	15.7
Fc1ccc(F)cc1 + ClCl = Fc1ccc(F)c(Cl)c1 + Cl	chlorination of the aromatic ring	-1.128	-1.143	19.3